Proton affinities (calculated, isolated molecules, 298.15 K, from a machine-learned potential, ±0.5 kcal/mol)

Oc1ccc(C(F)(F)F)[nH]1:

ion formed: atom | proton affinity (kcal/mol)
[OH2+]c1ccc(C(F)(F)F)[nH]1: O | 164.3

Oc1ccc[nH]1:

[OH2+]c1ccc[nH]1: O | 172.6

Sc1ccc(-c2ccc(Cl)cc2)[nH]1:

[SH2+]c1ccc(-c2ccc(Cl)cc2)[nH]1: S | 186.6

Sc1ccc(Br)[nH]1:

[SH2+]c1ccc(Br)[nH]1: S | 182.7

Sc1ccc(C2CC2)[nH]1:

[SH2+]c1ccc(C2CC2)[nH]1: S | 189.0

c1c[nH]c(-c2ccncc2)c1:

c1c[nH]c(-c2cc[nH+]cc2)c1: N | 232.3